Stick-man of single atoms of Cl, Na and O, Na4Cl12O3, calculated

Start (Å):
Cl (2.57, 0.04, -0.00); Cl (1.31, 1.98, -0.01); Cl (-1.14, 2.09, -0.08); Cl (-2.41, 0.07, 0.03); Cl (-1.24, -2.13, -0.02); Cl (1.19, -2.12, 0.09); O (-0.00, -4.85, 0.04); O (0.06, -7.47, 0.09); O (0.07, -9.99, -0.05); Na (-5.81, -2.56, -0.05); Na (-3.54, -3.48, -0.02); Na (3.38, -4.69, 0.08); Na (5.76, -4.64, -0.02); Cl (-4.26, -16.60, 0.02); Cl (-2.95, -14.74, 0.01); Cl (-1.89, -12.77, -0.03); Cl (1.79, -12.81, -0.05); Cl (2.92, -14.57, 0.01); Cl (4.10, -16.38, -0.01)

Relaxed: Na4Cl3O3, 4 Cl2 (chlorine) and Cl
Energy released: 24.6 eV, ±2%

Heated to 2200 K, 1.5 ps at each temperature: Na2Cl3O3, Na2Cl3 and 3 Cl2